Conformers (calculated, isolated molecules, atoms numbered as in the SMILES, hydrogens last, ±0.004 eV)

**c1ncn(CO[C@H]2CCO[C@@H]3CCOC[C@H]32)n1**

| conformer | shape | relative energy (eV) |
| --- | --- | --- |
| 1 | C3-N4-C5-O6 -88°; N4-C5-O6-C7 -170°; C5-O6-C7-C8 80°; O6 on C7 axial; C12 on C11 equatorial; C15 on C16 equatorial; O10 on C11 equatorial; C7 on C16 equatorial | 0.000 |
| 2 | C3-N4-C5-O6 -75°; N4-C5-O6-C7 -69°; C5-O6-C7-C8 101° | 0.134 |
| 3 | C3-N4-C5-O6 78°; N4-C5-O6-C7 75°; C5-O6-C7-C8 90° | 0.135 |
| 4 | C3-N4-C5-O6 101°; N4-C5-O6-C7 -64°; C5-O6-C7-C8 100° | 0.181 |
| 5 | C3-N4-C5-O6 -109°; N4-C5-O6-C7 68°; C5-O6-C7-C8 86° | 0.189 |

**NC[C@H](CC=O)OC(F)(F)F**

| conformer | shape | relative energy (eV) |
| --- | --- | --- |
| 1 | H12-N1-C2-C3 171°; N1-C2-C3-C4 -48°; C2-C3-C4-C5 79°; C3-C4-C5-O6 38°; C2-C3-O7-C8 -135° | 0.000 |
| 2 | H12-N1-C2-C3 76°; N1-C2-C3-C4 62°; C2-C3-C4-C5 -61°; C3-C4-C5-O6 139°; C2-C3-O7-C8 -127° | 0.037 |
| 3 | H12-N1-C2-C3 68°; N1-C2-C3-C4 56°; C2-C3-C4-C5 126°; C3-C4-C5-O6 -10°; C2-C3-O7-C8 -148° | 0.044 |
| 4 | H12-N1-C2-C3 -56°; N1-C2-C3-C4 -177°; C2-C3-C4-C5 74°; C3-C4-C5-O6 -115°; C2-C3-O7-C8 -136° | 0.063 |
| 5 | H12-N1-C2-C3 177°; N1-C2-C3-C4 -168°; C2-C3-C4-C5 -61°; C3-C4-C5-O6 8°; C2-C3-O7-C8 -136° | 0.086 |

**CC(C)CNS(=O)(=O)C[N+](=O)[O-]**

| conformer | shape | relative energy (eV) |
| --- | --- | --- |
| 1 | C1-C2-C4-N5 174°; C2-C4-N5-S6 160°; C4-N5-S6-O7 -48°; N5-S6-C9-N10 65°; S6-C9-N10-O11 -66° | 0.000 |
| 2 | C1-C2-C4-N5 -177°; C2-C4-N5-S6 159°; C4-N5-S6-O7 -48°; N5-S6-C9-N10 66°; S6-C9-N10-O11 116° | 0.002 |
| 3 | C1-C2-C4-N5 -62°; C2-C4-N5-S6 121°; C4-N5-S6-O7 -161°; N5-S6-C9-N10 -62°; S6-C9-N10-O11 -101° | 0.049 |
| 4 | C1-C2-C4-N5 174°; C2-C4-N5-S6 170°; C4-N5-S6-O7 146°; N5-S6-C9-N10 73°; S6-C9-N10-O11 -69° | 0.079 |

**C[S@](=O)CO/C=C\OC(F)(F)F**

| conformer | shape | relative energy (eV) |
| --- | --- | --- |
| 1 | C1-S2-C4-O5 48°; S2-C4-O5-C6 74°; C4-O5-C6-C7 -179°; C6-C7-O8-C9 179°; C7-O8-C9-F10 -60° | 0.000 |
| 2 | C1-S2-C4-O5 -64°; S2-C4-O5-C6 -78°; C4-O5-C6-C7 152°; C6-C7-O8-C9 166°; C7-O8-C9-F10 179° | 0.039 |
| 3 | C1-S2-C4-O5 -174°; S2-C4-O5-C6 -75°; C4-O5-C6-C7 -169°; C6-C7-O8-C9 -174°; C7-O8-C9-F10 -60° | 0.049 |
| 4 | C1-S2-C4-O5 -66°; S2-C4-O5-C6 -78°; C4-O5-C6-C7 0°; C6-C7-O8-C9 150°; C7-O8-C9-F10 -59° | 0.086 |
| 5 | C1-S2-C4-O5 -64°; S2-C4-O5-C6 -167°; C4-O5-C6-C7 -164°; C6-C7-O8-C9 -177°; C7-O8-C9-F10 -60° | 0.104 |